## Calculated heats of reaction (isolated molecules, 298.15 K, machine-learned potential, ±3 kJ/mol)

| reaction | type | ΔH (kJ/mol) |
| --- | --- | --- |
| C=Cc1cc(O)cc(C=O)c1 + ClCl ⇌ C=Cc1cc(C=O)cc(O)c1Cl + Cl | chlorination of the aromatic ring | -122.0 |
| C=Cc1cc(O)cc(C=O)c1 + ClCl ⇌ C=Cc1cc(O)cc(C=O)c1Cl + Cl | chlorination of the aromatic ring | -108.2 |
| C=Cc1cc(O)cc(C=O)c1 + BrBr ⇌ O=Cc1cc(O)cc(C(Br)CBr)c1 | addition of bromine to the C=C bond | -106.6 |
| C=Cc1cc(O)cc(C=O)c1 + Br ⇌ CC(Br)c1cc(O)cc(C=O)c1 | addition of hydrogen bromide to the C=C bond | -67.3 |
| C=Cc1cc(O)cc(S)c1 + C=CC=C ⇌ Oc1cc(S)cc(C2CC=CCC2)c1 | Diels-Alder reaction with 1,3-butadiene | -157.9 |
| C=Cc1cc(O)cc(S)c1 + O ⇌ CC(O)c1cc(O)cc(S)c1 | addition of water to the C=C bond | -42.9 |
| C=Cc1cc(O)cc(S)c1 + O[N+](=O)[O-] ⇌ C=Cc1cc(S)cc(O)c1[N+](=O)[O-] + O | nitration of the aromatic ring with nitric acid | -123.2 |
| C=Cc1cc(O)cc(S)c1 + BrBr ⇌ Oc1cc(S)cc(C(Br)CBr)c1 | addition of bromine to the C=C bond | -110.1 |
| C=Cc1cc(O)cc(SC)c1 + C ⇌ C=C + CSc1cc(C)cc(O)c1 | exchange of groups with methane | 28.6 |
| C=Cc1cc(O)cc(SC)c1 + C=CC=C ⇌ CSc1cc(O)cc(C2CC=CCC2)c1 | Diels-Alder reaction with 1,3-butadiene | -157.1 |
| C=Cc1cc(O)cc(SC)c1 + Cl ⇌ CSc1cc(O)cc(CCCl)c1 | addition of hydrogen chloride to the C=C bond | -53.7 |
| C=Cc1cc(O)cc(SC)c1 + O[N+](=O)[O-] ⇌ C=Cc1cc(SC)cc(O)c1[N+](=O)[O-] + O | nitration of the aromatic ring with nitric acid | -125.9 |
| C=Cc1cc([N+](=O)[O-])cc(C(C)(C)C)c1 + Br ⇌ CC(C)(C)c1cc(CCBr)cc([N+](=O)[O-])c1 | addition of hydrogen bromide to the C=C bond | -63.7 |
| C=Cc1cc([N+](=O)[O-])cc(C(C)(C)C)c1 + Cl ⇌ CC(C)(C)c1cc(CCCl)cc([N+](=O)[O-])c1 | addition of hydrogen chloride to the C=C bond | -54.3 |
| C=Cc1cc([N+](=O)[O-])cc(C(C)(C)C)c1 + O ⇌ CC(C)(C)c1cc(CCO)cc([N+](=O)[O-])c1 | addition of water to the C=C bond | -30.9 |
| C=Cc1cc([N+](=O)[O-])cc(C(C)(C)C)c1 + C=CC=C ⇌ CC(C)(C)c1cc(C2CC=CCC2)cc([N+](=O)[O-])c1 | Diels-Alder reaction with 1,3-butadiene | -159.0 |